Calculated reaction thermochemistry (isolated molecules, 298.15 K, ±0.7 kcal/mol)

{"reaction": "CSc1ncccc1CN + hydrogen peroxide, OO → CS(=O)c1ncccc1CN + water, O", "type": "oxidation of the sulfur atom with hydrogen peroxide", "reaction_enthalpy_kcal_per_mol": -46.6, "delta_g_kcal_per_mol": -44.7}
{"reaction": "CSc1ncccc1CN + nitric acid, O[N+](=O)[O-] → CSc1nccc([N+](=O)[O-])c1CN + water, O", "type": "nitration of the aromatic ring with nitric acid", "reaction_enthalpy_kcal_per_mol": -26.4, "delta_g_kcal_per_mol": -24.7}
{"reaction": "CSc1ncccc1CN + nitric acid, O[N+](=O)[O-] → CSc1nc([N+](=O)[O-])ccc1CN + water, O", "type": "nitration of the aromatic ring with nitric acid", "reaction_enthalpy_kcal_per_mol": -29.9, "delta_g_kcal_per_mol": -28.7}
{"reaction": "CSc1ncccc1CN + methane, C → methylamine, CN + CSc1ncccc1C", "type": "exchange of groups with methane", "reaction_enthalpy_kcal_per_mol": 3.7, "delta_g_kcal_per_mol": 1.6}
{"reaction": "CSc1ncccc1CN + chlorine, ClCl → NCc1cccnc1SCCl + hydrogen chloride, Cl", "type": "chlorination of a saturated carbon", "reaction_enthalpy_kcal_per_mol": -26.0, "delta_g_kcal_per_mol": -25.2}
{"reaction": "CSc1ncccc1CN + chlorine, ClCl → CSc1ncc(Cl)cc1CN + hydrogen chloride, Cl", "type": "chlorination of the aromatic ring", "reaction_enthalpy_kcal_per_mol": -28.4, "delta_g_kcal_per_mol": -28.0}
{"reaction": "CSc1ncccc1CN + chlorine, ClCl → CSc1ncccc1C(N)Cl + hydrogen chloride, Cl", "type": "chlorination of a saturated carbon", "reaction_enthalpy_kcal_per_mol": -31.9, "delta_g_kcal_per_mol": -31.2}
{"reaction": "CSc1ncccc1CN + chlorine, ClCl → CSc1nc(Cl)ccc1CN + hydrogen chloride, Cl", "type": "chlorination of the aromatic ring", "reaction_enthalpy_kcal_per_mol": -30.8, "delta_g_kcal_per_mol": -30.4}